Proton affinities of OCCC1C=C(c2ccc(C(F)(F)F)cc2)C1 (computed, isolated molecules, 298.15 K, ±3 kJ/mol)

ion formed	atom	proton affinity (kJ/mol)
[OH2+]CCC1C=C(c2ccc(C(F)(F)F)cc2)C1	O	823